**Calculated electron affinities of radicals (isolated molecules, 298.15 K, ±0.02 eV)**

radical,anion,electron affinity (eV)
[O]B(O)c1cccnc1,[O-]B(O)c1cccnc1,3.518
COC(=O)c1ccc2c(C([O])=O)c[nH]c2c1,COC(=O)c1ccc2c(C(=O)[O-])c[nH]c2c1,3.651
COC(=O)c1ccc2c(c1)[N]C=C2C(=O)O,COC(=O)c1ccc2c(C(=O)O)c[n-]c2c1,3.455
[C]#Cc1nc(C(C)C)co1,[C-]#Cc1nc(C(C)C)co1,3.537